**Calculated vibrations of OCc1ccc(C2CC2)s1, C8H10OS (gas phase, harmonic)**

Harmonic vibrations (cm^-1): 33, 50, 84, 156, 175, 255, 288, 346, 392, 447, 488, 590, 609, 676, 693, 756, 794, 817, 837, 889, 900, 936, 966, 1049, 1058, 1060, 1075, 1083, 1131, 1159, 1190, 1205, 1218, 1231, 1262, 1339, 1379, 1401, 1424, 1472, 1511, 1512, 1542, 1599, 3026, 3100, 3149, 3154, 3160, 3202, 3219, 3237, 3250, 3831
Zero-point energy: 427.1 kJ/mol
Entropy at 298.15 K (vibrations below 60 cm^-1 counted as 60): 415.5 J/(mol K)
Rotational constants (GHz): 3.044, 0.635, 0.570